Computed tautomeric equilibria (isolated molecules, 298.15 K, ±0.4 kcal/mol)

tautomer A: tautomer B, ΔH (A to B) (kcal/mol), ΔG (A to B) (kcal/mol)
O=C(OCO)C(O)Br: OCOC(O)=C(O)Br, 30.6, 30.2
O=C(OCO)C(O)Br: O=C(Br)C(O)OCO, 11.4, 10.8
C#CCCC(=O)OO: C#CCC=C(O)OO, 26.8, 26.0
O=CCCO: OC=CCO, 8.1, 8.3